Calculated positions (pm), a relaxed molecule. Atoms in no particular order

26
C9H16O
C 101.3 112.3 148.1
C -82.4 29.9 -6.1
H 27.6 131.2 226.5
C 52.8 0.2 57.1
H 46.9 -92.4 114.8
O 226.3 -13.9 321.5
H -348.7 -96.9 -149.9
H -76.9 124.4 -61.3
C 232.3 79.3 212.9
H 126.7 -16.7 -21.9
H -7.0 -5.5 -266.8
C -254.4 -56.9 -186.3
H 191.0 178.6 404.6
C 264.3 121.4 349.1
H -205.6 -236.5 -301.2
H -135.5 -174.2 -47.3
C -49.0 -100.2 -232.3
C -127.7 -79.1 -100.7
H 112.2 204.7 90.7
H 315.3 60.8 145.4
H -266.9 49.2 -208.6
H 367.5 134.5 378.9
C -183.4 -129.9 -302.3
H 28.4 -176.6 -234.7
H -157.3 44.1 72.6
H -197.9 -91.8 -403.1

Bonds of each atom but hydrogen, with their lengths:
C1: H3 109.2, C4 152.3, C9 149.8, H19 109.3
C2: C4 152.2, H8 109.6, C18 151.3, H25 109.6
C4: C1 152.3, C2 152.2, H5 109.3, H10 109.5
O6: C9 143.2, C14 143.2
C9: C1 149.8, O6 143.2, C14 146.1, H20 108.6
C12: H7 108.7, C18 154.5, H21 109.1, C23 154.4
C14: O6 143.2, C9 146.1, H13 108.3, H22 108.2
C17: H11 109.2, C18 154.8, C23 154.4, H24 108.8
C18: C2 151.3, C12 154.5, H16 109.3, C17 154.8
C23: C12 154.4, H15 108.9, C17 154.4, H26 108.7

SMILES: C1CC(CCC[C@H]2CO2)C1

Atoms in the order of the SMILES: C23, C12, C18, C2, C4, C1, C9, C14, O6, C17